## Bond lengths and angles (calculated, isolated molecules, atoms numbered as in the SMILES, hydrogens last)

### N#CCC(=N)OCC=O

bond: length (Å)
N1#C2: 1.155
C2-C3: 1.463
C3-C4: 1.510
C4=N5: 1.263
C4-O6: 1.345
O6-C7: 1.412
C7-C8: 1.509
C8=O9: 1.202
C3-H10: 1.087
C3-H11: 1.090
N5-H12: 1.013
C7-H13: 1.090
C7-H14: 1.091
C8-H15: 1.104

angle: value (degrees)
N1-C2-C3: 179.1
C2-C3-C4: 112.1
C3-C4-N5: 128.1
C3-C4-O6: 109.8
N5-C4-O6: 122.1
C4-O6-C7: 115.2
O6-C7-C8: 111.9
C7-C8-O9: 124.1

### CC(=O)C/C(O)=C\c1ccncc1

bond: length (Å)
C1-C2: 1.499
C2=O3: 1.216
C2-C4: 1.520
C4-C5: 1.504
C5-O6: 1.355
C5=C7: 1.343
C7-C8: 1.465
C8:C9: 1.397
C9:C10: 1.389
C10:N11: 1.335
N11:C12: 1.337
C12:C13: 1.387
C13:C8: 1.398
C1-H14: 1.090
C1-H15: 1.091
C1-H16: 1.085
C4-H17: 1.086
C4-H18: 1.096
O6-H19: 0.971
C7-H20: 1.083
C9-H21: 1.081
C10-H22: 1.083
C12-H23: 1.083
C13-H24: 1.081

angle: value (degrees)
C1-C2-O3: 121.9
C1-C2-C4: 116.7
O3-C2-C4: 121.4
C2-C4-C5: 113.8
C4-C5-O6: 116.2
C4-C5-C7: 125.1
O6-C5-C7: 118.7
C5-C7-C8: 127.1
C7-C8-C9: 123.9
C7-C8-C13: 119.8
C9-C8-C13: 116.2
C8-C9-C10: 119.6
C9-C10-N11: 124.1
C10-N11-C12: 116.2

### CN(C)[C@H]1CCC(=O)[C@H](O)C1

bond: length (Å)
C1-N2: 1.455
N2-C3: 1.455
N2-C4: 1.467
C4-C5: 1.530
C5-C6: 1.533
C6-C7: 1.504
C7=O8: 1.214
C7-C9: 1.516
C9-O10: 1.402
C9-C11: 1.528
C11-C4: 1.529
C1-H12: 1.088
C1-H13: 1.101
C1-H14: 1.087
C3-H15: 1.101
C3-H16: 1.087
C3-H17: 1.088
C4-H18: 1.104
C5-H19: 1.092
C5-H20: 1.088
C6-H21: 1.092
C6-H22: 1.088
C9-H23: 1.096
O10-H24: 0.967
C11-H25: 1.088
C11-H26: 1.092

angle: value (degrees)
C1-N2-C3: 108.8
C1-N2-C4: 111.4
C3-N2-C4: 111.6
N2-C4-C5: 111.2
N2-C4-C11: 111.5
C5-C4-C11: 107.5
C4-C5-C6: 111.2
C5-C6-C7: 109.9
C6-C7-O8: 123.8
C6-C7-C9: 116.1
O8-C7-C9: 120.0
C7-C9-O10: 110.7
C7-C9-C11: 109.1
O10-C9-C11: 110.9

### NC(=O)c1cc(CF)no1

bond: length (Å)
N1-C2: 1.352
C2=O3: 1.214
C2-C4: 1.485
C4:C5: 1.353
C5:C6: 1.420
C6-C7: 1.489
C7-F8: 1.384
C6:N9: 1.310
N9:O10: 1.387
O10:C4: 1.349
N1-H11: 1.003
N1-H12: 1.003
C5-H13: 1.074
C7-H14: 1.089
C7-H15: 1.087

angle: value (degrees)
N1-C2-O3: 124.8
N1-C2-C4: 114.7
O3-C2-C4: 120.5
C2-C4-C5: 131.1
C2-C4-O10: 118.5
C5-C4-O10: 110.4
C4-C5-C6: 103.2
C5-C6-C7: 128.8
C5-C6-N9: 112.0
C7-C6-N9: 119.2
C6-C7-F8: 109.4
C6-N9-O10: 105.8
N9-O10-C4: 108.6